Conformers (computed, isolated molecules, atoms numbered as in the SMILES, hydrogens last, ±0.4 kJ/mol)

C=CC(=C)[S@@](C)=O

conformer	shape	energy above the lowest (kJ/mol)
1	C1-C2-C3-C4 -170°; C2-C3-S5-C6 76°	0.0
2	C1-C2-C3-C4 40°; C2-C3-S5-C6 70°	5.1
3	C1-C2-C3-C4 170°; C2-C3-S5-C6 -70°	8.4
4	C1-C2-C3-C4 -36°; C2-C3-S5-C6 -70°	9.7
5	C1-C2-C3-C4 19°; C2-C3-S5-C6 -79°	14.0

COC1Cc2ccccc2C1

conformer	shape	energy above the lowest (kJ/mol)
1	C1-O2-C3-C4 174°	0.0
2	C1-O2-C3-C4 -168°	1.5
3	C1-O2-C3-C4 -60°	5.3
4	C1-O2-C3-C4 -71°	11.0

CC(=O)Nc1nccn1C(=O)O

conformer	shape	energy above the lowest (kJ/mol)
1	C1-C2-N4-C5 0°; C2-N4-C5-N6 0°; C8-N9-C10-O11 -180°; N9-C10-O12-H19 -180°; hydrogen bond N4-H···O11 1.98 Å	0.0
2	C1-C2-N4-C5 0°; C2-N4-C5-N6 1°; C8-N9-C10-O11 0°; N9-C10-O12-H19 -180°	9.8
3	C1-C2-N4-C5 176°; C2-N4-C5-N6 -1°; C8-N9-C10-O11 180°; N9-C10-O12-H19 180°; hydrogen bond N4-H···O11 1.94 Å	15.7
4	C1-C2-N4-C5 170°; C2-N4-C5-N6 -123°; C8-N9-C10-O11 -158°; N9-C10-O12-H19 -178°	16.9
5	C1-C2-N4-C5 -1°; C2-N4-C5-N6 1°; C8-N9-C10-O11 180°; N9-C10-O12-H19 0°; hydrogen bond N4-H···O11 1.94 Å	28.5